Geometry and vibrations, calculated (isolated molecules, Å, at the energy minimum)

CO[C@H]1[C@H](NC(C)=O)C[C@]1(C)F, C8H14FNO2

26
CO[C@H]1[C@H](NC(C)=O)C[C@]1(C)F
H 0.97 1.36 -1.90
H -1.35 -1.20 1.50
H -0.32 2.20 -0.04
C 1.75 -1.99 -1.71
H 1.22 -2.90 -1.97
H -0.36 3.22 3.09
H 2.08 -2.06 -0.68
C -1.72 -1.77 0.65
H -1.96 2.55 2.81
N -0.09 1.42 0.55
C -1.01 2.77 2.34
H 2.62 -1.87 -2.36
F 0.44 -0.73 -3.21
O -0.16 0.56 2.64
C -0.32 -0.72 -0.89
H -2.60 -1.26 0.23
C 1.37 0.52 -1.32
H 2.44 0.63 -1.21
C -0.38 1.48 1.87
H -1.16 -0.19 -1.35
C 0.53 0.27 -0.05
H 1.08 -0.26 0.72
H -2.01 -2.77 0.97
O -0.72 -1.94 -0.34
C 0.84 -0.80 -1.88
H -1.17 3.49 1.54

Frequencies (harmonic, cm-1): 43, 49, 66, 83, 113, 166, 174, 219, 238, 260, 276, 297, 358, 359, 414, 422, 438, 532, 568, 575, 636, 666, 815, 854, 924, 957, 972, 977, 1011, 1034, 1046, 1060, 1114, 1132, 1171, 1191, 1195, 1215, 1229, 1249, 1267, 1280, 1303, 1328, 1372, 1406, 1412, 1425, 1480, 1480, 1489, 1489, 1496, 1503, 1508, 1528, 1553, 1744, 2988, 3002, 3054, 3058, 3069, 3080, 3113, 3135, 3143, 3144, 3147, 3148, 3149, 3652
Zero-point energy: 137.3 kcal/mol
Entropy at 298.15 K (vibrations below 60 cm^-1 counted as 60): 480.9 J/(mol K)
Rotational constants (GHz): 1.555, 0.566, 0.482

CO[C@H]1[C@H](NC(C)=O)C[C@@]1(C)F, C8H14FNO2

26
CO[C@H]1[C@H](NC(C)=O)C[C@@]1(C)F
C 0.82 2.75 2.62
C 1.14 0.14 -0.12
H 2.24 1.02 1.45
H 0.00 1.53 -1.38
H 2.04 -0.45 -0.25
H -2.10 -1.51 -2.14
H -2.19 0.19 -1.66
H -1.11 -3.21 -0.63
N 1.36 1.06 0.96
H 1.37 0.78 -2.27
H -1.54 -0.25 -3.24
H -0.91 -0.38 0.46
O 0.27 -2.09 0.44
C -0.23 -0.63 -1.60
C -0.05 -0.83 -0.06
O -0.70 2.00 0.93
H 0.38 2.32 3.51
C -1.60 -0.55 -2.19
H 1.90 2.81 2.75
H -0.53 -3.89 0.90
C 0.42 1.92 1.43
H 0.42 3.75 2.50
F 0.50 -1.61 -2.27
C 0.62 0.65 -1.48
H -1.70 -2.55 0.92
C -0.83 -2.97 0.40

Frequencies (harmonic, cm-1): 38, 48, 68, 83, 109, 153, 185, 204, 224, 255, 289, 304, 312, 368, 424, 434, 447, 501, 583, 613, 639, 702, 814, 826, 897, 923, 954, 988, 1010, 1038, 1050, 1060, 1125, 1153, 1176, 1182, 1195, 1215, 1225, 1245, 1267, 1280, 1298, 1336, 1382, 1405, 1420, 1432, 1473, 1478, 1487, 1493, 1496, 1499, 1503, 1518, 1559, 1739, 3005, 3043, 3048, 3056, 3072, 3095, 3111, 3125, 3132, 3134, 3144, 3159, 3167, 3665
Zero-point energy: 137.4 kcal/mol
Entropy at 298.15 K (vibrations below 60 cm^-1 counted as 60): 481.7 J/(mol K)
Rotational constants (GHz): 1.505, 0.592, 0.530